Geometry (calculated, isolated molecules, Å, at the energy minimum):

12
C3H4BrN3O
C -0.1879 0.4335 0.3036
C -1.6480 -0.7702 -0.6791
H -2.6191 -1.1470 -0.9419
C -0.4362 -1.1790 -1.1413
O 1.7072 0.9946 1.4876
H 2.2861 1.7202 1.2423
N -1.4781 0.2478 0.2437
H 1.5061 -0.4865 -0.5566
H -0.1309 1.6306 1.8604
N 0.4307 1.4521 1.0357
Br 0.0618 -2.5055 -2.3408
N 0.5082 -0.3906 -0.5135
SMILES: ONc1ncc(Br)[nH]1

24
C10H9N3O2
H 2.3986 -1.9617 2.9849
O -1.5632 1.4162 -2.0531
N -3.7060 0.7799 -2.0454
C 1.5902 0.1579 0.4646
C -1.7189 0.4859 -1.0427
C -2.7959 1.5081 -2.5973
H 0.6833 1.3448 -1.1244
H 4.8924 0.8248 0.8959
O -4.2624 -1.8289 -0.8092
H -2.9946 -1.1088 0.4984
H -5.2035 -1.6604 -0.7231
H 0.4661 -1.2763 1.5900
N -0.7029 0.0821 -0.2368
H 4.6109 -0.9135 2.6328
C 3.7681 -0.6112 2.0278
H 2.9595 1.5062 -0.4900
C 2.8411 0.7474 0.2728
N -3.6840 -0.7066 -0.1260
C 3.9273 0.3645 1.0513
C 1.4369 -0.8234 1.4499
C 0.4730 0.5823 -0.3734
H -2.9068 2.1772 -3.4317
C -3.0297 0.1161 -1.0404
C 2.5205 -1.2028 2.2251
SMILES: ONc1ncoc1/N=C/c1ccccc1

24
C10H9N3O2
O 1.2377 0.7771 -0.3329
H -1.4576 -3.0587 -0.8670
O 0.0364 4.3051 -2.6836
H 3.1440 1.5183 -0.0354
H -0.1015 0.1098 1.6732
C 0.4012 2.6728 -1.0840
H -1.3467 3.2603 -1.7660
N -0.4653 3.6819 -1.4949
C -0.1739 -0.9437 1.4468
H -2.3912 -0.7723 -1.0785
C 0.2393 -3.2389 2.0583
C -0.9388 -2.7301 0.0243
C -0.8067 -1.3618 0.2736
C 2.1486 1.7696 -0.3558
H 0.2979 5.1733 -2.3687
H 0.8188 -1.5458 3.2446
H -0.4937 -4.7197 0.6863
C 0.0865 1.3712 -0.8232
H 0.6467 -3.9629 2.7493
N 1.7203 2.9162 -0.7679
C -1.4470 -0.4237 -0.6673
C -0.4026 -3.6645 0.9007
N -1.0930 0.7446 -1.0658
C 0.3409 -1.8782 2.3341
SMILES: ONc1ncoc1/N=C\c1ccccc1

36
C12H19N3O2
H -1.4048 2.2384 -0.7278
H -3.2106 -2.1343 -1.6433
H -1.0455 -3.0098 2.5425
C -0.8928 0.1563 -0.4630
C -2.2389 -1.8182 -1.2616
C -2.2717 -0.3392 -0.8926
H 0.6968 1.7430 1.2700
C 1.2974 2.2075 -0.5227
O 1.0125 2.8088 -1.7100
H 3.8600 0.4332 0.0938
H 0.2942 -2.8391 -0.0686
H 0.6385 -2.4700 2.3676
H -2.6232 0.2634 -1.7329
H -0.2542 0.1441 -1.3555
O 4.2286 2.0833 1.0999
H -0.2648 -0.1792 2.7696
C -1.8571 -2.6451 -0.0398
C -0.7511 -0.8158 2.0319
H -2.9904 -0.1931 -0.0786
N 0.3191 2.1686 0.4346
H -2.6012 -2.4591 0.7408
C -0.4675 -2.2843 0.4799
H 4.7204 2.4841 0.3712
H -1.8983 -3.7136 -0.2571
H -1.8294 -0.6693 2.0964
N 3.2930 1.1808 0.4777
H -1.5121 -1.9783 -2.0640
C -0.3833 -2.3184 2.0235
C -0.9710 1.5949 0.0378
H 0.8341 -0.5618 0.5977
C 2.1916 2.7775 -2.3960
C 2.5995 1.8261 -0.5525
C -0.2417 -0.7520 0.5703
H 2.1793 3.1934 -3.3865
H -1.6208 1.6486 0.9119
N 3.1657 2.2284 -1.7645
SMILES: ONc1ncoc1NC[C@@H]1CCC[C@@H]2CC[C@@H]21